Deprotonation enthalpies of NCc1cccc(S(=O)(=O)NCO)c1, computed (isolated molecules, 298.15 K, from a machine-learned potential, ±2 kJ/mol)

ion formed	atom	deprotonation enthalpy (kJ/mol)
NCc1cccc(S(=O)(=O)[N-]CO)c1	N	1416.7
[NH-]Cc1cccc(S(=O)(=O)NCO)c1	N	1586.3